## Computed bonds broken and formed (isolated molecules, 298.15 K, bond dissociation enthalpies in kJ/mol, ±2 kJ/mol)

CCc1ccncc1C(N)=O + water, O -> NC(=O)c1cnccc1CO + methane, C
Broken: C-C in CCc1ccncc1C(N)=O 330.9, O-H in water, O 496.4
Formed: C-O in NC(=O)c1cnccc1CO 358.0, C-H in methane, C 438.0
ΔH = 827.3 - 796.0 = 31.3 kJ/mol

CCc1ccncc1C1CC1 + hydrogen chloride, Cl -> chlorocyclopropane, ClC1CC1 + CCc1ccncc1
Broken: C-C in CCc1ccncc1C1CC1 469.2, Cl-H in hydrogen chloride, Cl 431.1
Formed: C-Cl in chlorocyclopropane, ClC1CC1 383.8, C-H in CCc1ccncc1 472.9
ΔH = 900.3 - 856.7 = 43.6 kJ/mol